# Computed enthalpies of isomers (isolated molecules, 298.15 K, ±0.012 eV)

## C8H10F3NO2

isomer: ΔH relative to the lowest isomer listed (eV)
CC(=O)NCC(=O)/C=C/CC(F)(F)F: 0.000
CC(=O)NCC(=O)/C=C\CC(F)(F)F: 0.023

## C20H30N2S2

CN(c1cccc2c1SCCC2)[C@@H]1CCC[C@H]2CSCNC[C@@H]2C1: 0.000
CN(c1cccc2c1SCCC2)[C@@H]1CCC[C@@H]2CSCNC[C@H]2C1: 0.002
CN(c1cccc2c1SCCC2)[C@@H]1CCC[C@H]2CSCNC[C@H]2C1: 0.011
CN(c1cccc2c1SCCC2)[C@@H]1CCC[C@@H]2CSCNC[C@@H]2C1: 0.051

## C12H22N2O3Si

C#C[C@@]1([Si](C)(C)CCO)CCNC[C@H]([N+](=O)[O-])C1: 0.000
C#C[C@@]1([Si](C)(C)CCO)CCNC[C@@H]([N+](=O)[O-])C1: 0.081